# Bonds broken and formed (computed, gas phase, 298.15 K, bond dissociation enthalpies in kcal/mol, ±0.5 kcal/mol)

NCc1cocc1Br + Cl (hydrogen chloride) → NCc1coc(Cl)c1Br + [H][H] (hydrogen)
Broken: C-H in NCc1cocc1Br 121.2, Cl-H in Cl (hydrogen chloride) 103.0
Formed: C-Cl in NCc1coc(Cl)c1Br 102.3, H-H in [H][H] (hydrogen) 104.1
ΔH = 224.2 - 206.4 = 17.8 kcal/mol